Calculated enthalpies of isomers of C8H13NO3 (isolated molecules, 298.15 K, ±0.9 kJ/mol):

isomer: relative enthalpy (kJ/mol)
- NC[C@H]1CC[C@H](CC(=O)O)C1=O: 0
- NC[C@H]1CC[C@@H](CC(=O)O)C1=O: 3